**Enthalpies of isomers (calculated, gas phase, 298.15 K)**

C8H6S (±0.19 kcal/mol)

isomer,enthalpy above the lowest of these (kcal/mol)
C#C/C=C\c1cccs1,0.7
C#C/C=C/c1cccs1,0.0

C8H15NO (±0.5 kcal/mol)

isomer,enthalpy above the lowest of these (kcal/mol)
C=C(C)C[C@](N)(O)C1CC1,31.3
CC[C@H](C=O)/C=C/N(C)C,32.1
CC(=O)N/C=C/C(C)(C)C,0.3
CC(=O)C[C@H]1CC[C@@H](N)C1,4.1
CO/N=C/C=C/C(C)(C)C,56.0
CC[C@H]1C[C@H](N)CCC1=O,0.1
CC(C)CC(=O)/C=C/CN,18.3
CC[C@H]1CCC(=O)[C@@H](N)C1,0.0

C14H21N5O2 (±0.3 kcal/mol)

isomer,enthalpy above the lowest of these (kcal/mol)
O=C(Nc1nccnn1)[C@H]1CC[C@@H]2CCCC[C@H]2OCN1,0.0
O=C(Nc1nccnn1)[C@H]1CC[C@H]2CCCC[C@H]2OCN1,1.0
O=C(Nc1nccnn1)[C@H]1CC[C@@H]2CCCC[C@@H]2OCN1,0.1
O=C(Nc1nccnn1)[C@H]1CC[C@H]2CCCC[C@@H]2OCN1,1.4